## Calculated isomers (isolated molecules, 298.15 K)

### C5H8O2 (±0.17 kcal/mol)

isomer: ΔH relative to the lowest isomer listed (kcal/mol)
- C=CC[C@@H]1O[C@H]1O: 0.0
- C=CC[C@@H]1O[C@@H]1O: 0.3

### C13H20N4 (±0.3 kcal/mol)

- C(=N/c1c[nH]nn1)/[C@@H]1CC[C@H]2CCCC[C@@H]2C1: 0.0
- C(=N/c1c[nH]nn1)/[C@@H]1CC[C@H]2CCCC[C@H]2C1: 2.6
- C(=N/c1c[nH]nn1)/[C@@H]1CC[C@@H]2CCCC[C@H]2C1: 6.3
- C(=N/c1c[nH]nn1)/[C@@H]1CC[C@@H]2CCCC[C@@H]2C1: 8.6

### C2H5BClNO2 (±0.17 kcal/mol)

- OB(O)[C@@H]1N[C@H]1Cl: 0.0
- OB(O)[C@@H]1N[C@@H]1Cl: 0.2

### C16H24O3S2 (±0.9 kcal/mol)

- COC(=O)[C@@]1(C(C)(C)CCc2occc2C)C[C@@H](SC)S1: 0.0
- C#CC[C@@]1(C)CO[C@H]2S[C@@]2(SC)[C@@H]1OC[C@H]1CCCCO1: 54.6